A molecule relaxed and distorted, calculated positions (Å). Atoms in the order of the SMILES, hydrogens last

# N#CC/C=C/[C@@H]1C[C@H]1CCO

0.332 eV higher:
atom x y z
N1 1.004 -3.929 -2.731
C2 1.570 -2.971 -2.419
C3 2.266 -1.742 -2.023
C4 1.305 -0.654 -1.634
C5 1.280 -0.107 -0.418
C6 0.348 0.951 -0.004
C7 0.655 1.947 1.022
C8 -0.268 0.891 1.381
C9 -1.718 1.256 1.548
C10 -2.647 0.092 1.246
O11 -2.560 -0.350 -0.099
H12 2.932 -1.976 -1.193
H13 2.888 -1.430 -2.864
H14 0.612 -0.318 -2.397
H15 1.975 -0.463 0.338
H16 -0.303 1.328 -0.782
H17 0.411 2.954 0.952
H18 1.743 1.830 1.485
H19 0.076 0.070 2.000
H20 -1.961 2.090 0.886
H21 -1.900 1.592 2.574
H22 -2.444 -0.735 1.935
H23 -3.683 0.394 1.390
H24 -1.683 -0.715 -0.236

Relaxed:
atom x y z
N1 1.004 -3.929 -2.731
C2 1.570 -2.971 -2.419
C3 2.266 -1.742 -2.023
C4 1.305 -0.654 -1.634
C5 1.280 -0.107 -0.418
C6 0.348 0.951 -0.004
C7 0.754 1.936 1.064
C8 -0.268 0.891 1.381
C9 -1.718 1.256 1.548
C10 -2.647 0.092 1.246
O11 -2.560 -0.350 -0.099
H12 2.932 -1.976 -1.193
H13 2.888 -1.430 -2.864
H14 0.612 -0.318 -2.397
H15 1.975 -0.463 0.338
H16 -0.303 1.328 -0.782
H17 0.411 2.954 0.952
H18 1.743 1.830 1.485
H19 0.076 0.070 2.000
H20 -1.961 2.090 0.886
H21 -1.900 1.592 2.574
H22 -2.444 -0.735 1.935
H23 -3.683 0.394 1.390
H24 -1.683 -0.715 -0.236